# Calculated molecules in contact (gas phase, best geometry found, against the relaxed molecules far apart, from a machine-learned potential, ±0.004 eV)

pair: energy gained on contact (eV)
CSCCBr with c1cnc[nH]1: 0.286
CC#CC=C=O with hydrogen bromide, Br: 0.193
ethanol, CCO with acetic acid, CC(=O)O: 0.488
pyridine, c1ccncc1 with glyoxal, O=CC=O: 0.345
COC/C=N/O with acetonitrile, CC#N: 0.225
2-pyridone, O=c1cccc[nH]1 with cyclopentadiene, C1=CCC=C1: 0.297
CC(=O)NC=S with toluene, Cc1ccccc1: 0.241
O[C@@H]1C=N1 with phenol, Oc1ccccc1: 0.350

21
CSCCBr and c1cnc[nH]1, energy gained on contact 0.286 eV
C -0.091 2.556 0.310
S -1.225 1.892 1.547
C -1.391 0.188 0.971
C -2.216 0.126 -0.292
Br -2.540 -1.730 -0.840
H 0.202 3.540 0.667
H -0.572 2.668 -0.658
H 0.792 1.927 0.217
H -1.892 -0.348 1.776
H -0.404 -0.250 0.829
H -1.719 0.591 -1.136
H -3.201 0.558 -0.152
C 1.710 -1.982 0.364
C 2.411 -0.809 0.415
N 2.109 -0.019 -0.671
C 1.237 -0.713 -1.366
N 0.968 -1.910 -0.788
H 1.673 -2.834 1.017
H 3.113 -0.489 1.164
H 0.775 -0.404 -2.288
H 0.260 -2.557 -1.085

12
CC#CC=C=O and Br, energy gained on contact 0.193 eV
C -1.359 1.234 1.240
C -0.406 0.728 0.257
C 0.382 0.307 -0.559
C 1.275 -0.207 -1.535
C 2.490 -0.614 -1.200
O 3.553 -0.970 -0.922
H -2.044 1.939 0.773
H -1.942 0.421 1.670
H -0.838 1.748 2.045
H 0.999 -0.300 -2.575
Br -1.331 -2.783 0.562
H -0.779 -1.503 0.244

17
CCO and CC(=O)O, energy gained on contact 0.488 eV
C -1.433 0.044 1.754
C -0.147 0.602 2.328
O 0.906 0.624 1.368
H -2.216 0.037 2.512
H -1.285 -0.976 1.401
H -1.775 0.651 0.915
H 0.212 -0.017 3.146
H -0.305 1.609 2.718
H 0.635 1.180 0.621
C 0.576 -0.648 -3.037
C 0.640 -0.116 -1.639
O 0.351 1.021 -1.328
O 1.058 -1.032 -0.767
H 0.180 0.112 -3.700
H 1.575 -0.940 -3.354
H -0.049 -1.539 -3.061
H 1.077 -0.611 0.124